## Vibrations, computed (isolated molecules, harmonic)

### C/C=C/C=N/C, C5H9N

Frequencies (harmonic, cm-1): 101, 149, 168, 190, 252, 353, 359, 454, 576, 803, 944, 969, 1004, 1024, 1067, 1120, 1138, 1142, 1213, 1285, 1326, 1392, 1418, 1443, 1488, 1489, 1497, 1508, 1684, 1718, 2991, 2996, 3036, 3089, 3097, 3111, 3124, 3142, 3176
Zero-point energy: 81.5 kcal/mol
Entropy at 298.15 K (vibrations below 60 cm^-1 counted as 60): 346.6 J/(mol K)
Rotational constants (GHz): 24.554, 1.278, 1.233

### C/C=C\C=N/C, C5H9N

Frequencies (harmonic, cm-1): 47, 98, 122, 204, 284, 306, 503, 530, 645, 739, 929, 938, 966, 1006, 1045, 1064, 1111, 1150, 1183, 1279, 1379, 1426, 1429, 1456, 1491, 1493, 1501, 1521, 1656, 1696, 3017, 3042, 3084, 3097, 3130, 3133, 3146, 3161, 3194
Zero-point energy: 81.8 kcal/mol
Entropy at 298.15 K (vibrations below 60 cm^-1 counted as 60): 354.5 J/(mol K)
Rotational constants (GHz): 11.700, 1.702, 1.514

### C/C=C\C=N\C, C5H9N

Frequencies (harmonic, cm-1): 105, 132, 164, 201, 219, 342, 444, 511, 602, 751, 932, 964, 1011, 1017, 1064, 1064, 1138, 1142, 1200, 1267, 1360, 1422, 1441, 1450, 1488, 1492, 1497, 1508, 1670, 1711, 2991, 3030, 3041, 3088, 3096, 3111, 3140, 3158, 3189
Zero-point energy: 81.7 kcal/mol
Entropy at 298.15 K (vibrations below 60 cm^-1 counted as 60): 348.3 J/(mol K)
Rotational constants (GHz): 11.190, 1.578, 1.407

### C/C=C/C=N\C(=O)OC, C6H9NO2

Frequencies (harmonic, cm-1): 26, 84, 103, 146, 155, 170, 207, 246, 296, 375, 456, 553, 593, 661, 806, 856, 903, 951, 972, 1004, 1064, 1069, 1110, 1187, 1191, 1222, 1278, 1302, 1335, 1415, 1425, 1479, 1488, 1496, 1497, 1509, 1681, 1712, 1783, 3038, 3066, 3100, 3119, 3128, 3145, 3148, 3171, 3181
Zero-point energy: 91.4 kcal/mol
Entropy at 298.15 K (vibrations below 60 cm^-1 counted as 60): 415.2 J/(mol K)
Rotational constants (GHz): 3.280, 0.773, 0.713

### C/C=C\C=N/C(C)(C)C, C8H15N

Frequencies (harmonic, cm-1): 28, 104, 118, 144, 191, 222, 229, 255, 292, 292, 342, 392, 407, 415, 533, 578, 697, 729, 754, 893, 932, 939, 942, 945, 962, 1011, 1032, 1057, 1060, 1064, 1166, 1244, 1262, 1267, 1284, 1386, 1400, 1400, 1424, 1434, 1462, 1480, 1490, 1492, 1493, 1496, 1507, 1509, 1523, 1653, 1693, 3034, 3040, 3042, 3044, 3097, 3110, 3111, 3111, 3119, 3124, 3137, 3137, 3144, 3161, 3226
Zero-point energy: 134.8 kcal/mol
Entropy at 298.15 K (vibrations below 60 cm^-1 counted as 60): 425.3 J/(mol K)
Rotational constants (GHz): 3.662, 0.766, 0.741